Conformers of CC(=S)CC(F)F (calculated, gas phase, atoms numbered as in the SMILES, hydrogens last, machine-learned potential, ±0.1 kcal/mol)

conformer: shape, ΔE (kcal/mol)
1: C1-C2-C4-C5 98°; C2-C4-C5-F6 -64°, 0.00
2: C1-C2-C4-C5 58°; C2-C4-C5-F6 -70°, 1.56